# Conformers, computed (gas phase, atoms numbered as in the SMILES, hydrogens last, from a machine-learned potential, ±0.4 kJ/mol)

## C=C(O)CO/C=C/COC

conformer	shape	ΔE (kJ/mol)
1	C1-C2-O3-H13 -161°; C1-C2-C4-O5 139°; C2-C4-O5-C6 176°; C4-O5-C6-C7 3°; C6-C7-C8-O9 119°	0.0
2	C1-C2-O3-H13 -169°; C1-C2-C4-O5 145°; C2-C4-O5-C6 -77°; C4-O5-C6-C7 3°; C6-C7-C8-O9 117°	0.7
3	C1-C2-O3-H13 -161°; C1-C2-C4-O5 139°; C2-C4-O5-C6 177°; C4-O5-C6-C7 0°; C6-C7-C8-O9 -117°	0.9
4	C1-C2-O3-H13 -168°; C1-C2-C4-O5 148°; C2-C4-O5-C6 -76°; C4-O5-C6-C7 4°; C6-C7-C8-O9 -1°	3.0
5	C1-C2-O3-H13 -1°; C1-C2-C4-O5 -1°; C2-C4-O5-C6 180°; C4-O5-C6-C7 -1°; C6-C7-C8-O9 -117°	3.2

## C=C(O)CO/C=C\COC

conformer	shape	ΔE (kJ/mol)
1	C1-C2-O3-H13 -160°; C1-C2-C4-O5 134°; C2-C4-O5-C6 143°; C4-O5-C6-C7 -138°; C6-C7-C8-O9 60°; hydrogen bond O3-H···O9 1.89 Å	0.0
2	C1-C2-O3-H13 -165°; C1-C2-C4-O5 138°; C2-C4-O5-C6 -71°; C4-O5-C6-C7 -171°; C6-C7-C8-O9 115°	3.8
3	C1-C2-O3-H13 -2°; C1-C2-C4-O5 -4°; C2-C4-O5-C6 -79°; C4-O5-C6-C7 174°; C6-C7-C8-O9 -120°	4.6
4	C1-C2-O3-H13 -163°; C1-C2-C4-O5 139°; C2-C4-O5-C6 -70°; C4-O5-C6-C7 174°; C6-C7-C8-O9 -124°	5.0
5	C1-C2-O3-H13 -161°; C1-C2-C4-O5 140°; C2-C4-O5-C6 166°; C4-O5-C6-C7 156°; C6-C7-C8-O9 -136°	7.2

## S[C@H]1CCCO[C@H]2CCCC[C@H]2C1

conformer	shape	ΔE (kJ/mol)
1	H14-S1-C2-C3 -71°; O6 on C7 equatorial; C13 on C12 axial	0.0
2	H14-S1-C2-C3 -68°; O6 on C7 axial; C13 on C12 equatorial	2.6
3	H14-S1-C2-C3 51°	10.9
4	H14-S1-C2-C3 -176°	12.0
5	H14-S1-C2-C3 -75°	15.3